Deprotonation enthalpies of C#Cc1ccc2cc(C(=O)OC)oc2c1 (computed, gas phase, 298.15 K, ±3 kJ/mol)

ion formed: atom | deprotonation enthalpy (kJ/mol)
[C-]#Cc1ccc2cc(C(=O)OC)oc2c1: C | 1529